Effects of one substituent (computed, isolated molecules, 298.15 K, from a machine-learned potential, ±0.5 kcal/mol):

Bond dissociation enthalpy:

substituent	molecule	product	bond dissociation enthalpy (kcal/mol)
amino	NCCCC(F)(F)F	NCC[CH]C(F)(F)F + [H]	101.9
carboxy	O=C(O)CCCC(F)(F)F	O=C(O)CC[CH]C(F)(F)F + [H]	102.0
ethyl	CCCCCC(F)(F)F	CCCC[CH]C(F)(F)F + [H]	102.0
4-methoxyphenyl	COc1ccc(CCCC(F)(F)F)cc1	COc1ccc(CC[CH]C(F)(F)F)cc1 + [H]	102.0
bromo	FC(F)(F)CCCBr	FC(F)(F)[CH]CCBr + [H]	102.5

substituent	molecule	product	bond dissociation enthalpy (kcal/mol)
mercapto	FC(F)COCS	[O]CC(F)F + [CH2]S	80.9
acetamido	CC(=O)NCOCC(F)F	[CH2]NC(C)=O + [O]CC(F)F	83.8
H	COCC(F)F	[CH3] + [O]CC(F)F	84.4
isopropyl	CC(C)COCC(F)F	[CH2]C(C)C + [O]CC(F)F	87.4
methoxy	COCOCC(F)F	[CH2]OC + [O]CC(F)F	89.6

Proton affinity:

substituent	molecule	product	proton affinity (kcal/mol)
H	C#CCC=S	C#CCC=[SH+]	189.9
ethynyl	C#CCC(=S)C#C	C#CCC(=[SH+])C#C	195.4
methoxycarbonyl	C#CCC(=S)C(=O)OC	C#CCC(=[SH+])C(=O)OC	197.1
methoxy	C#CCC(=S)OC	C#CCC(=[SH+])OC	204.6
trimethylsilyl	C#CCC(=S)[Si](C)(C)C	C#CCC(=[SH+])[Si](C)(C)C	204.8